Conformers of CP(C)C/C(=N\O)c1ccc(C(F)(F)F)cc1, calculated (gas phase, atoms numbered as in the SMILES, hydrogens last, machine-learned potential, ±0.1 kcal/mol)

{"conformer": "1", "shape": "C1-P2-C4-C5 -47°; P2-C4-C5-N6 93°; C5-N6-O7-H26 177°; C4-C5-C8-C9 151°; C10-C11-C12-F13 -66°", "delta_e_kcal_per_mol": 0.00}
{"conformer": "2", "shape": "C1-P2-C4-C5 -45°; P2-C4-C5-N6 93°; C5-N6-O7-H26 176°; C4-C5-C8-C9 151°; C10-C11-C12-F13 -148°", "delta_e_kcal_per_mol": 0.04}
{"conformer": "3", "shape": "C1-P2-C4-C5 -171°; P2-C4-C5-N6 99°; C5-N6-O7-H26 178°; C4-C5-C8-C9 -167°; C10-C11-C12-F13 18°", "delta_e_kcal_per_mol": 0.06}